**Effects of one substituent, computed (isolated molecules, 298.15 K, from a machine-learned potential, ±0.5 kcal/mol)**

**Bond dissociation enthalpy**

substituent: molecule; product; bond dissociation enthalpy (kcal/mol)
4-fluorophenyl: OCC1=CCCC1c1ccc(F)cc1; OCC1=C[CH]CC1c1ccc(F)cc1 + [H]; 84.2
fluoro: OCC1=CCCC1F; OCC1=C[CH]CC1F + [H]; 85.1
methyl: CC1CCC=C1CO; CC1C[CH]C=C1CO + [H]; 84.5
carboxymethyl: O=C(O)CC1CCC=C1CO; O=C(O)CC1C[CH]C=C1CO + [H]; 85.6
H: OCC1=CCCC1; OCC1=C[CH]CC1 + [H]; 84.0

**Deprotonation enthalpy**

substituent: molecule; product; deprotonation enthalpy (kcal/mol)
cyano: CC(C)(C)CC(=O)OCC#N; CC(C)(C)CC(=O)O[CH-]C#N; 364.4
carbamoyl: CC(C)(C)CC(=O)OCC(N)=O; CC(C)(C)CC(=O)O[CH-]C(N)=O; 368.2
nitro: CC(C)(C)CC(=O)OC[N+](=O)[O-]; CC(C)(C)CC(=O)O[CH-][N+](=O)[O-]; 350.1
acetyl: CC(=O)COC(=O)CC(C)(C)C; CC(=O)[CH-]OC(=O)CC(C)(C)C; 359.5
methoxycarbonyl: COC(=O)COC(=O)CC(C)(C)C; COC(=O)[CH-]OC(=O)CC(C)(C)C; 366.1

substituent: molecule; product; deprotonation enthalpy (kcal/mol)
methylsulfonyl: CS(=O)(=O)C1CCOCC1; CS(=O)(=O)[C-]1CCOCC1; 363.5
nitro: O=[N+]([O-])C1CCOCC1; O=[N+]([O-])[C-]1CCOCC1; 351.6
carbamoyl: NC(=O)C1CCOCC1; NC(=O)[C-]1CCOCC1; 371.3
cyano: N#CC1CCOCC1; N#C[C-]1CCOCC1; 371.0
carboxy: O=C(O)C1CCOCC1; O=C(O)[C-]1CCOCC1; 364.9